Proton affinities (calculated, gas phase, 298.15 K, machine-learned potential, ±0.5 kcal/mol)

**C1OC2CNCC2S1**

ion formed: atom | proton affinity (kcal/mol)
C1OC2C[NH2+]CC2S1: N | 224.8
C1OC2CNCC2[SH+]1: S | 204.2
C1[OH+]C2CNCC2S1: O | 193.9

**C1OC2CSC2CS1**

C1OC2C[SH+]C2CS1: S | 201.5
C1OC2CSC2C[SH+]1: S | 198.9
C1[OH+]C2CSC2CS1: O | 192.6

**C1OCC2CCC2O1**

C1OC2CCC2C[OH+]1: O | 195.4
C1OCC2CCC2[OH+]1: O | 195.0

**C1OCC2CCSC2O1**

C1OCC2CC[SH+]C2O1: S | 201.2
C1OCC2CCSC2[OH+]1: O | 198.9
C1OC2SCCC2C[OH+]1: O | 190.5

**C1Oc2nsnc21**

C1Oc2[nH+]snc21: N | 196.9
C1Oc2ns[nH+]c21: N | 194.1
C1[OH+]c2nsnc21: O | 170.4

**C=C(Br)C1CC(Cl)N1C(S)NC**

C=C(Br)C1CC(Cl)N1C(S)[NH2+]C: N | 221.5
C=C(Br)C1CC(Cl)[NH+]1C(S)NC: N | 219.8